# Computed enthalpies of isomers (isolated molecules, 298.15 K, from a machine-learned potential, ±0.3 kcal/mol)

## C11H23N3

isomer,ΔH relative to the lowest isomer listed (kcal/mol)
CN([C@H]1CCCCN1)[C@@H]1CCCCN1,7.8
CN([C@H]1CCCCN1)[C@H]1CCCCN1,0.0

## C17H22N4O

isomer,ΔH relative to the lowest isomer listed (kcal/mol)
CN(C)[C@]12ONC[C@@H]1CC[C@@H]2Cc1cnnc2ccccc12,20.7
CN(C)[C@]12ONC[C@@H]1CC[C@H]2Cc1cnnc2ccccc12,18.7
CN(C)[C@]12ONC[C@H]1CC[C@H]2Cc1cnnc2ccccc12,0.1
CN(C)[C@]12ONC[C@H]1CC[C@@H]2Cc1cnnc2ccccc12,0.0